Computed conformers (gas phase, atoms numbered as in the SMILES, hydrogens last, ±0.1 kcal/mol):

CN[C@H]1[C@H](OC(=O)c2cccnc2)[C@@]2(P(C)C)CCCN[C@H]12

conformer: shape | energy above the lowest (kcal/mol)
- 1: C1-N2-C3-C4 -175°; C3-C4-O5-C6 168°; C4-O5-C6-O7 2°; O5-C6-C8-C9 3°; C4-C14-P15-C16 -39°; C4 on C14 equatorial; P15 on C14 axial; C3 on C22 equatorial | 0.00
- 2: C1-N2-C3-C4 -177°; C3-C4-O5-C6 164°; C4-O5-C6-O7 1°; O5-C6-C8-C9 176°; C4-C14-P15-C16 -174°; C4 on C14 equatorial; P15 on C14 axial; C3 on C22 equatorial | 0.24
- 3: C1-N2-C3-C4 180°; C3-C4-O5-C6 66°; C4-O5-C6-O7 -6°; O5-C6-C8-C9 -16°; C4-C14-P15-C16 67°; C4 on C14 equatorial; P15 on C14 axial; C3 on C22 equatorial; hydrogen bond N2-H···O7 2.13 Å | 0.55
- 4: C1-N2-C3-C4 77°; C3-C4-O5-C6 170°; C4-O5-C6-O7 2°; O5-C6-C8-C9 0°; C4-C14-P15-C16 64°; C4 on C14 equatorial; P15 on C14 axial; C3 on C22 equatorial | 0.57
- 5: C1-N2-C3-C4 -171°; C3-C4-O5-C6 107°; C4-O5-C6-O7 4°; O5-C6-C8-C9 -179°; C4-C14-P15-C16 -34°; C4 on C14 equatorial; P15 on C14 axial; C3 on C22 equatorial | 0.91

COC(=O)N1CCO[C@H](C(F)(F)F)C1

- 1: C1-O2-C3-O4 -1°; O2-C3-N5-C6 170°; O8-C9-C10-F11 179° | 0.00
- 2: C1-O2-C3-O4 1°; O2-C3-N5-C6 -13°; O8-C9-C10-F11 60° | 0.15
- 3: C1-O2-C3-O4 -1°; O2-C3-N5-C6 17°; O8-C9-C10-F11 59° | 0.35
- 4: C1-O2-C3-O4 3°; O2-C3-N5-C6 172°; O8-C9-C10-F11 169° | 1.40

CC(C)C(NC(=O)c1ccccc1)C(C)C

- 1: C1-C2-C4-N5 175°; C2-C4-N5-C6 123°; C4-N5-C6-O7 2°; N5-C6-C8-C9 -24°; C2-C4-C14-C15 59° | 0.00
- 2: C1-C2-C4-N5 -65°; C2-C4-N5-C6 -120°; C4-N5-C6-O7 1°; N5-C6-C8-C9 -28°; C2-C4-C14-C15 173° | 0.06
- 3: C1-C2-C4-N5 62°; C2-C4-N5-C6 -129°; C4-N5-C6-O7 0°; N5-C6-C8-C9 -28°; C2-C4-C14-C15 -59° | 0.08
- 4: C1-C2-C4-N5 -38°; C2-C4-N5-C6 -124°; C4-N5-C6-O7 1°; N5-C6-C8-C9 -24°; C2-C4-C14-C15 -60° | 2.05
- 5: C1-C2-C4-N5 -72°; C2-C4-N5-C6 86°; C4-N5-C6-O7 -1°; N5-C6-C8-C9 -29°; C2-C4-C14-C15 177° | 2.85

C=C[C@H](NC(C)=O)OC/C=C/SC

- 1: C1-C2-C3-N4 -18°; C2-C3-N4-C5 133°; C3-N4-C5-C6 177°; C2-C3-O8-C9 -163°; C3-O8-C9-C10 72° | 0.00
- 2: C1-C2-C3-N4 -110°; C2-C3-N4-C5 124°; C3-N4-C5-C6 172°; C2-C3-O8-C9 -154°; C3-O8-C9-C10 -70° | 0.56
- 3: C1-C2-C3-N4 -21°; C2-C3-N4-C5 139°; C3-N4-C5-C6 176°; C2-C3-O8-C9 -169°; C3-O8-C9-C10 179° | 2.49
- 4: C1-C2-C3-N4 -111°; C2-C3-N4-C5 135°; C3-N4-C5-C6 -176°; C2-C3-O8-C9 -168°; C3-O8-C9-C10 -179° | 3.03